# Calculated reaction enthalpies from bond strengths (isolated molecules, 298.15 K, bond dissociation enthalpies in kcal/mol, ±0.5 kcal/mol)

NC1COOC1 + hydrogen chloride (Cl) -> ClC1COOC1 + ammonia (N)
Broken: C-N in NC1COOC1 86.7, Cl-H in hydrogen chloride (Cl) 103.0
Formed: C-Cl in ClC1COOC1 83.2, N-H in ammonia (N) 107.2
ΔH = 189.7 - 190.4 = -0.7 kcal/mol

N#Cc1cccnc1F + water (O) -> N#CO + 2-fluoropyridine (Fc1ccccn1)
Broken: C-C in N#Cc1cccnc1F 132.2, O-H in water (O) 118.6
Formed: C-O in N#CO 117.6, C-H in 2-fluoropyridine (Fc1ccccn1) 115.0
ΔH = 250.8 - 232.6 = 18.2 kcal/mol

N=CCCF + hydrogen ([H][H]) -> C=N + CCF
Broken: C-C in N=CCCF 90.0, H-H in hydrogen ([H][H]) 104.1
Formed: C-H in C=N 95.9, C-H in CCF 102.9
ΔH = 194.1 - 198.8 = -4.7 kcal/mol

CC#CCC(=O)C(O)F + hydrogen ([H][H]) -> CC#CCC(=O)CO + hydrogen fluoride (F)
Broken: C-F in CC#CCC(=O)C(O)F 98.3, H-H in hydrogen ([H][H]) 104.1
Formed: C-H in CC#CCC(=O)CO 80.3, F-H in hydrogen fluoride (F) 136.3
ΔH = 202.4 - 216.6 = -14.2 kcal/mol

NCC1CCCSC1 + chlorine (ClCl) -> hydrogen chloride (Cl) + NC(Cl)C1CCCSC1
Broken: H-C in NCC1CCCSC1 91.8, Cl-Cl in chlorine (ClCl) 57.8
Formed: H-Cl in hydrogen chloride (Cl) 103.0, C-Cl in NC(Cl)C1CCCSC1 82.0
ΔH = 149.6 - 185.0 = -35.4 kcal/mol

COC(=O)COCF + hydrogen chloride (Cl) -> FCCl + COC(=O)CO
Broken: C-O in COC(=O)COCF 95.7, Cl-H in hydrogen chloride (Cl) 103.0
Formed: C-Cl in FCCl 84.9, O-H in COC(=O)CO 109.8
ΔH = 198.7 - 194.7 = 4.0 kcal/mol